Computed bond strengths (isolated molecules, 298.15 K, machine-learned potential, ±0.5 kcal/mol)

CC(=O)CC=CC=O

| bond | radicals formed | bond dissociation enthalpy (kcal/mol) |
| --- | --- | --- |
| C-C | C[C]=O + [CH2]C=CC=O | 66.1 |
| C-H | CC(=O)[CH]C=CC=O + [H] | 79.9 |
| C-C | [CH3] + O=[C]CC=CC=O | 85.2 |
| C-H | CC(=O)CC=C[C]=O + [H] | 90.7 |
| C-H | [CH2]C(=O)CC=CC=O + [H] | 96.5 |
| C-C | [CH2]C(C)=O + [CH]=CC=O | 96.6 |
| C-C | [CH]=CCC(C)=O + [CH]=O | 97.8 |
| C-H | CC(=O)C[C]=CC=O + [H] | 109.6 |
| C-H | CC(=O)CC=[C]C=O + [H] | 112.7 |

CC(=O)CC=CCC=O

| bond | radicals formed | bond dissociation enthalpy (kcal/mol) |
| --- | --- | --- |
| C-C | [CH2]C=CCC(C)=O + [CH]=O | 68.9 |
| C-C | C[C]=O + [CH2]C=CCC=O | 68.9 |
| C-H | CC(=O)CC=C[CH]C=O + [H] | 79.5 |
| C-H | CC(=O)[CH]C=CCC=O + [H] | 80.4 |
| C-C | [CH3] + O=[C]CC=CCC=O | 84.6 |
| C-H | CC(=O)CC=CC[C]=O + [H] | 89.4 |
| C-C | [CH]=CCC(C)=O + [CH2]C=O | 94.0 |
| C-C | [CH2]C(C)=O + [CH]=CCC=O | 95.5 |
| C-H | [CH2]C(=O)CC=CCC=O + [H] | 96.0 |
| C-H | CC(=O)C[C]=CCC=O + [H] | 108.7 |
| C-H | CC(=O)CC=[C]CC=O + [H] | 109.6 |

CC(=O)CC=CCN

| bond | radicals formed | bond dissociation enthalpy (kcal/mol) |
| --- | --- | --- |
| C-C | C[C]=O + [CH2]C=CCN | 68.8 |
| C-N | [CH2]C=CCC(C)=O + [NH2] | 71.2 |
| C-H | CC(=O)CC=C[CH]N + [H] | 77.3 |
| C-H | CC(=O)[CH]C=CCN + [H] | 80.2 |
| C-C | [CH3] + NCC=CC[C]=O | 84.3 |
| C-C | [CH]=CCC(C)=O + [CH2]N | 93.8 |
| C-C | [CH2]C(C)=O + [CH]=CCN | 95.2 |
| C-H | [CH2]C(=O)CC=CCN + [H] | 96.4 |
| N-H | CC(=O)CC=CC[NH] + [H] | 100.5 |
| C-H | CC(=O)CC=[C]CN + [H] | 108.2 |
| C-H | CC(=O)C[C]=CCN + [H] | 109.3 |

CC(=O)CC=CCS

| bond | radicals formed | bond dissociation enthalpy (kcal/mol) |
| --- | --- | --- |
| C-S | [CH2]C=CCC(C)=O + [SH] | 60.8 |
| C-C | C[C]=O + [CH2]C=CCS | 68.4 |
| C-H | CC(=O)[CH]C=CCS + [H] | 80.0 |
| C-H | CC(=O)CC=C[CH]S + [H] | 82.9 |
| C-C | [CH3] + O=[C]CC=CCS | 84.5 |
| S-H | CC(=O)CC=CC[S] + [H] | 87.9 |
| C-C | [CH]=CCC(C)=O + [CH2]S | 95.4 |
| C-C | [CH2]C(C)=O + [CH]=CCS | 95.6 |
| C-H | [CH2]C(=O)CC=CCS + [H] | 96.3 |
| C-H | CC(=O)C[C]=CCS + [H] | 109.4 |
| C-H | CC(=O)CC=[C]CS + [H] | 110.0 |